Reaction enthalpies from bond strengths (calculated, gas phase, 298.15 K, bond dissociation enthalpies in kJ/mol, machine-learned potential, ±2 kJ/mol):

C#CCS(=O)(=O)NCc1ccccc1 + hydrogen chloride (Cl) → C#CCS(=O)(=O)NCc1ccc(Cl)cc1 + hydrogen ([H][H]): ΔH 63.2 kJ/mol
  broken: C-H in C#CCS(=O)(=O)NCc1ccccc1 473.0, Cl-H in hydrogen chloride (Cl) 431.1
  formed: C-Cl in C#CCS(=O)(=O)NCc1ccc(Cl)cc1 405.5, H-H in hydrogen ([H][H]) 435.4

C=CCNS(=O)(=O)CC(C)(C)C + hydrogen bromide (Br) → C=CCBr + CC(C)(C)CS(N)(=O)=O: ΔH -6.4 kJ/mol
  broken: C-N in C=CCNS(=O)(=O)CC(C)(C)C 306.6, Br-H in hydrogen bromide (Br) 364.7
  formed: C-Br in C=CCBr 234.9, N-H in CC(C)(C)CS(N)(=O)=O 442.8